## Calculated effects of one substituent (isolated molecules, 298.15 K, ±0.02 eV)

### Bond dissociation enthalpy

{"substituent": "aminomethyl", "molecule": "N#Cc1c[nH]c2cc(CN)ccc12", "product": "N#Cc1[c][nH]c2cc(CN)ccc12 + [H]", "bond_dissociation_enthalpy_ev": 5.227}
{"substituent": "methyl", "molecule": "Cc1ccc2c(C#N)c[nH]c2c1", "product": "Cc1ccc2c(C#N)[c][nH]c2c1 + [H]", "bond_dissociation_enthalpy_ev": 5.232}
{"substituent": "acetyl", "molecule": "CC(=O)c1ccc2c(C#N)c[nH]c2c1", "product": "CC(=O)c1ccc2c(C#N)[c][nH]c2c1 + [H]", "bond_dissociation_enthalpy_ev": 5.233}
{"substituent": "carbamoyl", "molecule": "N#Cc1c[nH]c2cc(C(N)=O)ccc12", "product": "N#Cc1[c][nH]c2cc(C(N)=O)ccc12 + [H]", "bond_dissociation_enthalpy_ev": 5.235}
{"substituent": "vinyl", "molecule": "C=Cc1ccc2c(C#N)c[nH]c2c1", "product": "C=Cc1ccc2c(C#N)[c][nH]c2c1 + [H]", "bond_dissociation_enthalpy_ev": 5.235}
{"substituent": "chloro", "molecule": "N#Cc1c[nH]c2cc(Cl)ccc12", "product": "N#Cc1[c][nH]c2cc(Cl)ccc12 + [H]", "bond_dissociation_enthalpy_ev": 5.241}
{"substituent": "trifluoromethyl", "molecule": "N#Cc1c[nH]c2cc(C(F)(F)F)ccc12", "product": "N#Cc1[c][nH]c2cc(C(F)(F)F)ccc12 + [H]", "bond_dissociation_enthalpy_ev": 5.245}
{"substituent": "cyano", "molecule": "N#Cc1ccc2c(C#N)c[nH]c2c1", "product": "N#Cc1ccc2c(C#N)[c][nH]c2c1 + [H]", "bond_dissociation_enthalpy_ev": 5.249}

{"substituent": "isopropenyl", "molecule": "C=C(C)c1ccnc(COC)n1", "product": "C=C(C)c1[c]cnc(COC)n1 + [H]", "bond_dissociation_enthalpy_ev": 4.914}
{"substituent": "vinyl", "molecule": "C=Cc1ccnc(COC)n1", "product": "C=Cc1[c]cnc(COC)n1 + [H]", "bond_dissociation_enthalpy_ev": 4.952}
{"substituent": "benzyl", "molecule": "COCc1nccc(Cc2ccccc2)n1", "product": "COCc1nc[c]c(Cc2ccccc2)n1 + [H]", "bond_dissociation_enthalpy_ev": 4.954}
{"substituent": "H", "molecule": "COCc1ncccn1", "product": "COCc1nc[c]cn1 + [H]", "bond_dissociation_enthalpy_ev": 4.961}
{"substituent": "chloro", "molecule": "COCc1nccc(Cl)n1", "product": "COCc1nc[c]c(Cl)n1 + [H]", "bond_dissociation_enthalpy_ev": 5.024}
{"substituent": "methoxycarbonyl", "molecule": "COCc1nccc(C(=O)OC)n1", "product": "COCc1nc[c]c(C(=O)OC)n1 + [H]", "bond_dissociation_enthalpy_ev": 5.036}

### Proton affinity

{"substituent": "trifluoromethoxy", "molecule": "OCCOC(F)(F)F", "product": "[OH2+]CCOC(F)(F)F", "proton_affinity_ev": 7.831}
{"substituent": "4-nitrophenyl", "molecule": "O=[N+]([O-])c1ccc(CCO)cc1", "product": "O=[N+]([O-])c1ccc(CC[OH2+])cc1", "proton_affinity_ev": 8.034}
{"substituent": "4-cyanophenyl", "molecule": "N#Cc1ccc(CCO)cc1", "product": "N#Cc1ccc(CC[OH2+])cc1", "proton_affinity_ev": 8.057}
{"substituent": "phenoxy", "molecule": "OCCOc1ccccc1", "product": "[OH2+]CCOc1ccccc1", "proton_affinity_ev": 8.314}
{"substituent": "chloromethyl", "molecule": "OCCCCl", "product": "[OH2+]CCCCl", "proton_affinity_ev": 8.335}
{"substituent": "cyclobutyl", "molecule": "(2-hydroxyethyl)cyclobutane (OCCC1CCC1)", "product": "[OH2+]CCC1CCC1", "proton_affinity_ev": 8.352}
{"substituent": "fluoromethyl", "molecule": "OCCCF", "product": "[OH2+]CCCF", "proton_affinity_ev": 8.355}
{"substituent": "2-thienyl", "molecule": "2-(2-hydroxyethyl)thiophene (OCCc1cccs1)", "product": "[OH2+]CCc1cccs1", "proton_affinity_ev": 8.378}